Deprotonation enthalpies, calculated (gas phase, 298.15 K, ±2 kJ/mol):

**O=S(=O)(NCCl)c1cccc(S)c1**

ion formed	atom	deprotonation enthalpy (kJ/mol)
O=S(=O)(NCCl)c1cccc([S-])c1	S	1373

**O=S(=O)(NCCl)c1ccccc1**

ion formed	atom	deprotonation enthalpy (kJ/mol)
O=S(=O)([N-]CCl)c1ccccc1	N	1400

**O=S(=O)(NCF)c1cccc(C(F)(F)F)c1**

ion formed	atom	deprotonation enthalpy (kJ/mol)
O=S(=O)([N-]CF)c1cccc(C(F)(F)F)c1	N	1381

**O=S(=O)(NCF)c1cccc(C2CC2)c1**

ion formed	atom	deprotonation enthalpy (kJ/mol)
O=S(=O)([N-]CF)c1cccc(C2CC2)c1	N	1405